# Isomers of C9H15Cl2F2NO2, calculated (isolated molecules, 298.15 K, from a machine-learned potential, ±0.011 eV)

| isomer | relative enthalpy (eV) |
| --- | --- |
| CCO[C@H]1C[C@](Cl)(CCO)N[C@](F)(Cl)[C@H]1F | 0.253 |
| CCO[C@H]1C[C@](Cl)(CCO)N[C@](F)(Cl)[C@@H]1F | 0.147 |
| CCO[C@H]1C[C@@](Cl)(CCO)N[C@](F)(Cl)[C@H]1F | 0.000 |
| CCO[C@H]1C[C@@](Cl)(CCO)N[C@](F)(Cl)[C@@H]1F | 0.111 |